**Calculated geometry of C#Cc1cccc(NCC=C)c1, C11H11N (isolated molecules, Å, at the energy minimum)**

23
C#Cc1cccc(NCC=C)c1
C 2.925 0.457 -2.879
C 1.906 0.693 -2.277
C 0.700 0.974 -1.557
C -0.204 1.917 -2.047
C -1.366 2.174 -1.327
C -1.627 1.510 -0.140
C -0.724 0.561 0.359
N -1.022 -0.111 1.536
C 0.014 -0.767 2.304
C 0.280 -2.190 1.897
C -0.382 -2.844 0.947
C 0.441 0.295 -0.362
H 3.823 0.253 -3.407
H 0.005 2.434 -2.972
H -2.074 2.904 -1.693
H -2.533 1.722 0.413
H -1.733 0.335 2.086
H -0.289 -0.755 3.352
H 0.952 -0.201 2.250
H 1.080 -2.682 2.439
H -0.138 -3.867 0.703
H -1.177 -2.363 0.394
H 1.144 -0.448 -0.019

Rotational constants (GHz): 1.334, 0.674, 0.489